**Computed heats of reaction (isolated molecules, 298.15 K, from a machine-learned potential, ±0.03 eV)**

{"reaction": "O=C1CC(F)CCN1Cl + ClCl → O=C1CC(F)CC(Cl)N1Cl + Cl", "delta_h_ev": -1.286}
{"reaction": "O=C1CC(F)CCN1Cl + ClCl → O=C1CC(F)(Cl)CCN1Cl + Cl", "delta_h_ev": -1.352}
{"reaction": "NCc1c[nH]c2cc(Br)ccc12 + O[N+](=O)[O-] → NCc1c([N+](=O)[O-])[nH]c2cc(Br)ccc12 + O", "delta_h_ev": -1.304}
{"reaction": "NCc1c[nH]c2cc(Br)ccc12 + Cl → NCc1c[nH]c2cc(Cl)ccc12 + Br", "delta_h_ev": 0.060}
{"reaction": "NCc1c[nH]c2cc(Br)ccc12 + ClCl → NCc1c[nH]c2c(Cl)c(Br)ccc12 + Cl", "delta_h_ev": -1.245}
{"reaction": "NCc1c[nH]c2cc(Br)ccc12 + ClCl → NC(Cl)c1c[nH]c2cc(Br)ccc12 + Cl", "delta_h_ev": -1.532}
{"reaction": "NCc1c[nH]c2cc(Br)ccc12 + ClCl → NCc1c(Cl)[nH]c2cc(Br)ccc12 + Cl", "delta_h_ev": -1.214}
{"reaction": "NCc1c[nH]c2cc(Br)ccc12 + O[N+](=O)[O-] → NCc1c[nH]c2cc(Br)c([N+](=O)[O-])cc12 + O", "delta_h_ev": -1.075}
{"reaction": "NCc1c[nH]c2cc(Br)ccc12 + C → CN + Cc1c[nH]c2cc(Br)ccc12", "delta_h_ev": 0.176}